Calculated vibrations (gas phase, harmonic)

C1C[C@@H]2CNCC[C@H]3CCSCC[C@@]32C1, C13H23NS

Harmonic vibrations (cm^-1): 88, 102, 138, 161, 186, 211, 228, 233, 245, 288, 314, 326, 347, 387, 414, 431, 498, 510, 547, 569, 605, 630, 669, 695, 722, 764, 793, 822, 834, 850, 874, 899, 910, 932, 950, 968, 999, 1001, 1015, 1035, 1048, 1052, 1072, 1093, 1102, 1117, 1128, 1140, 1173, 1185, 1195, 1210, 1225, 1233, 1238, 1258, 1268, 1280, 1280, 1296, 1302, 1313, 1322, 1334, 1340, 1343, 1352, 1370, 1381, 1384, 1389, 1396, 1419, 1430, 1461, 1474, 1485, 1490, 1492, 1498, 1500, 1505, 1515, 1522, 1526, 2937, 2946, 3014, 3019, 3027, 3031, 3036, 3038, 3044, 3053, 3055, 3057, 3058, 3059, 3074, 3079, 3085, 3087, 3093, 3103, 3107, 3120, 3547
Zero-point energy: 9.484 eV
Entropy at 298.15 K (vibrations below 60 cm^-1 counted as 60): 469.5 J/(mol K)
Rotational constants (GHz): 0.755, 0.487, 0.400

C1C[C@@H]2CNCC[C@H]3CCSCC[C@]32C1, C13H23NS

Harmonic vibrations (cm^-1): 74, 86, 127, 170, 176, 196, 243, 249, 269, 308, 330, 345, 355, 385, 431, 450, 472, 498, 556, 598, 609, 649, 673, 716, 731, 783, 805, 830, 840, 850, 865, 896, 919, 936, 944, 955, 966, 987, 998, 1031, 1050, 1058, 1071, 1086, 1093, 1106, 1120, 1139, 1165, 1183, 1190, 1206, 1217, 1229, 1234, 1254, 1263, 1276, 1290, 1306, 1320, 1324, 1330, 1333, 1343, 1351, 1362, 1368, 1381, 1383, 1393, 1403, 1410, 1434, 1462, 1476, 1485, 1487, 1491, 1492, 1497, 1504, 1510, 1514, 1524, 2942, 2980, 2996, 3020, 3022, 3024, 3035, 3046, 3047, 3048, 3051, 3058, 3062, 3069, 3073, 3085, 3088, 3093, 3098, 3104, 3105, 3129, 3547
Zero-point energy: 9.493 eV
Entropy at 298.15 K (vibrations below 60 cm^-1 counted as 60): 470.1 J/(mol K)
Rotational constants (GHz): 0.823, 0.472, 0.367

CC#C[C@@H]1CC[C@@H](NC(C)=O)C1=O, C10H13NO2

Harmonic vibrations (cm^-1): 12, 24, 36, 61, 67, 101, 119, 137, 218, 249, 262, 292, 344, 381, 410, 459, 498, 511, 540, 561, 639, 660, 727, 755, 844, 885, 925, 958, 994, 1014, 1024, 1056, 1058, 1061, 1080, 1139, 1158, 1185, 1200, 1220, 1260, 1281, 1306, 1319, 1322, 1357, 1389, 1408, 1420, 1482, 1492, 1492, 1493, 1502, 1512, 1540, 1748, 1807, 2322, 2993, 3023, 3049, 3050, 3060, 3067, 3125, 3126, 3131, 3144, 3146, 3150, 3603
Zero-point energy: 5.826 eV
Entropy at 298.15 K (vibrations below 60 cm^-1 counted as 60): 504.7 J/(mol K)
Rotational constants (GHz): 1.925, 0.349, 0.323

CS(=O)(=O)C/C=C/C=O, C5H8O3S

Harmonic vibrations (cm^-1): 47, 56, 134, 148, 187, 212, 253, 300, 317, 351, 464, 490, 510, 570, 696, 770, 829, 915, 971, 982, 1008, 1023, 1087, 1120, 1180, 1182, 1259, 1300, 1322, 1354, 1386, 1418, 1449, 1462, 1463, 1692, 1754, 2938, 3060, 3064, 3130, 3164, 3170, 3178, 3179
Zero-point energy: 3.505 eV
Entropy at 298.15 K (vibrations below 60 cm^-1 counted as 60): 416.1 J/(mol K)
Rotational constants (GHz): 3.667, 0.593, 0.585

CS(=O)(=O)C/C=C\C=O, C5H8O3S

Harmonic vibrations (cm^-1): 59, 81, 104, 180, 190, 206, 290, 312, 351, 389, 437, 470, 518, 669, 744, 766, 841, 902, 947, 974, 997, 1018, 1026, 1056, 1168, 1200, 1268, 1269, 1356, 1378, 1422, 1441, 1454, 1456, 1462, 1665, 1746, 2961, 3066, 3071, 3161, 3171, 3175, 3186, 3192
Zero-point energy: 3.521 eV
Entropy at 298.15 K (vibrations below 60 cm^-1 counted as 60): 409.3 J/(mol K)
Rotational constants (GHz): 2.640, 0.949, 0.845

C#Cc1ccc2cc(C(C)=O)cnc2c1C#C, C15H9NO

Harmonic vibrations (cm^-1): 44, 51, 82, 110, 114, 142, 176, 180, 198, 249, 287, 324, 349, 416, 417, 439, 442, 496, 503, 534, 552, 582, 619, 624, 625, 640, 642, 650, 660, 700, 703, 767, 821, 834, 924, 944, 960, 971, 987, 1000, 1048, 1077, 1107, 1183, 1200, 1228, 1263, 1294, 1354, 1389, 1392, 1410, 1430, 1476, 1487, 1492, 1520, 1593, 1637, 1650, 1750, 2163, 2170, 3046, 3116, 3167, 3172, 3188, 3192, 3213, 3462, 3463
Zero-point energy: 5.151 eV
Entropy at 298.15 K (vibrations below 60 cm^-1 counted as 60): 506.1 J/(mol K)
Rotational constants (GHz): 1.214, 0.268, 0.220